Dissociation curves, computed (isolated molecules, molecules kept rigid in the shapes that they have in contact, zero with the same shapes far apart, ±0.4 kJ/mol)

**Cc1ccccc1 (toluene) and O=C=O (carbon dioxide), C···C**

distance (Å): energy (kJ/mol)
2.90: -5
3.10: -11
3.30: -13
3.50: -12
3.70: -10
4.00: -8
4.30: -6
4.80: -3
5.30: -2
6.30: -1
7.30: 0
9.30: 0

**CN(C)C (trimethylamine) and C1=CCC=C1 (cyclopentadiene), C···C**

3.13: -7
3.33: -15
3.53: -16
3.73: -16
3.93: -14
4.23: -10
4.53: -8
5.03: -4
5.53: -3
6.53: -1
7.53: 0
9.53: 0

**Cl[C@@H]1C[C@@H]1Cl and CC(C)=O (acetone), Cl···C**

3.33: -13
3.53: -23
3.73: -25
3.93: -24
4.13: -21
4.43: -17
4.73: -13
5.23: -9
5.73: -6
6.73: -3
7.73: -2
9.73: -1

**CCC[C@@H]([SiH3])Br and CSC (dimethyl sulfide), Si···S**

3.20: -15
3.40: -21
3.60: -23
3.80: -22
4.00: -20
4.30: -16
4.60: -12
5.10: -8
5.60: -5
6.60: -2
7.60: -1
9.60: 0

**C[C@@H](Cl)C=O and ClC(Cl)Cl (chloroform), O···Cl**

3.11: -13
3.31: -19
3.51: -20
3.71: -19
3.91: -17
4.21: -14
4.51: -11
5.01: -7
5.51: -4
6.51: -2
7.51: -1
9.51: 0

**CCO[SiH2]CCl and c1cc[nH]c1 (pyrrole), Si···N**

3.06: -16
3.26: -31
3.46: -34
3.66: -32
3.86: -28
4.16: -22
4.46: -16
4.96: -10
5.46: -6
6.46: -2
7.46: -1
9.46: 0